# Geometry (calculated, gas phase, Å, at the energy minimum)

32
C11H16N4O
H 2.107 -0.145 2.036
N 0.627 3.041 0.201
H -0.556 -2.719 -0.728
O -2.837 -4.889 1.485
H 0.937 -1.777 0.763
H -2.570 -2.561 1.600
C -1.079 -2.098 -0.001
H -0.119 -0.311 -1.811
C -1.858 -1.007 -0.749
C -0.039 0.133 0.307
N 1.805 3.564 -2.240
H 1.957 0.087 -0.452
H 1.017 5.454 -1.924
H -0.616 0.774 0.979
H -2.748 -5.809 1.230
H 1.473 1.498 2.214
H -2.628 -0.587 -0.097
C 2.043 0.834 1.565
N 0.533 4.253 -0.344
C 1.297 2.092 -0.448
H 2.434 1.602 -2.224
H -2.349 -1.389 -1.643
C -0.047 -1.314 0.850
H 3.052 1.234 1.473
H -1.202 1.003 -1.342
C 1.363 0.736 0.201
C -1.945 -2.989 0.816
N -1.953 -4.244 0.603
C 1.117 4.458 -1.519
C -0.792 0.045 -1.024
C 1.889 2.368 -1.685
H -0.312 -1.336 1.907

Structure: C[C@H](c1cncnn1)[C@H]1CC[C@H](/C=N/O)C1

32
C11H16N4O
C 0.714 -2.351 0.490
H 2.771 -1.294 1.908
N -0.169 -4.523 0.867
C 0.448 -4.823 -0.283
C -1.809 1.099 -0.859
H 1.317 1.940 0.135
H -1.334 -1.023 -1.206
C -0.646 2.112 -0.818
N 1.161 -4.000 -1.042
H 2.936 -0.743 0.240
N 1.295 -2.736 -0.644
C 2.364 -0.616 1.158
H -0.160 2.158 -1.793
C -1.087 3.485 -0.457
H -0.503 -2.963 2.172
H -1.178 6.291 -1.400
H -2.583 1.401 -0.152
N -0.885 4.455 -1.256
H 0.362 -5.838 -0.644
H -0.056 1.639 1.208
H 2.495 0.404 1.515
H 0.323 -0.764 1.823
C 0.889 -0.913 0.896
H -1.586 3.655 0.497
H -1.681 -0.623 0.465
H 0.859 -0.137 -1.090
C -1.199 -0.257 -0.444
C -0.025 -3.266 1.248
H -2.270 1.072 -1.844
C 0.326 1.495 0.191
C 0.292 0.010 -0.166
O -1.381 5.653 -0.713

Structure: C[C@H](c1cncnn1)[C@H]1CC[C@@H](/C=N/O)C1

34
C11H17N5Si
H 1.742 3.450 0.210
H 0.360 -3.318 0.563
H 4.452 -1.265 -1.433
H 0.884 3.289 -1.325
H 0.011 3.813 0.119
N 3.516 -0.349 0.133
C 3.607 -0.652 -1.153
H 0.724 -0.282 2.323
N 2.490 0.412 0.528
C 0.192 -2.418 -0.031
C -2.603 0.082 -0.954
H 1.021 0.771 -2.464
H -0.914 0.105 2.887
C 0.483 1.700 0.102
H -1.490 2.892 -1.819
H -0.205 -2.726 -0.999
H -3.304 -0.734 -0.933
C 1.609 0.819 -0.378
C 0.798 3.157 -0.247
H -2.998 -2.688 0.288
C -0.831 1.279 -0.478
H -2.380 -3.030 1.897
C -1.638 1.922 -1.375
C -0.287 -0.671 2.446
N 2.764 -0.285 -2.131
H 1.162 -1.949 -0.193
H -0.235 -1.500 3.155
H -3.348 -1.582 1.623
C -2.586 -2.228 1.186
C 1.751 0.457 -1.727
Si -1.005 -1.306 0.857
N -1.456 0.065 -0.194
N -2.749 1.165 -1.669
H 0.463 1.607 1.188

Structure: C[C@H](c1cncnn1)c1cncn1[Si](C)(C)C

28
C12H11N5
H -1.877 3.083 -3.642
N -0.592 -0.441 0.344
C 3.992 -0.922 1.777
N -0.637 0.892 0.184
C -0.746 -0.311 2.791
N 3.434 0.282 1.589
H -1.861 -1.209 -3.569
C -1.259 -0.207 -1.729
H 1.599 1.211 1.366
N 2.032 -2.082 1.837
C 1.404 -0.929 1.650
H -1.117 3.210 -1.292
H -1.829 -0.404 2.738
C -0.940 -1.146 -0.751
H 5.071 -0.965 1.831
H -0.392 -0.778 3.708
C 2.116 0.274 1.527
H -0.492 0.746 2.805
C -1.909 0.922 -3.726
N 3.365 -2.083 1.906
H -0.933 -2.222 -0.746
C -1.050 1.047 -1.089
C -1.699 -0.263 -3.074
C -1.276 2.260 -1.782
H -0.361 -2.057 1.586
C -1.697 2.176 -3.082
H -2.242 0.916 -4.754
C -0.102 -1.000 1.598

Structure: C[C@H](c1cncnn1)n1cc2ccccc2n1

31
C10H14BN3O3
H 3.394 -0.981 1.121
C 1.428 -1.675 0.350
H -1.923 -1.300 0.521
O 3.689 1.216 2.340
N -0.361 2.527 0.419
C -1.135 -1.478 -0.215
H 1.182 2.854 1.212
H -3.280 0.572 -1.059
H -0.378 -3.185 -1.312
H -2.084 -3.303 -0.882
N 1.732 0.342 1.278
H -1.602 0.891 1.034
C -0.609 1.309 1.213
B 2.464 1.495 1.808
C -1.294 0.053 -3.427
C 0.394 0.247 0.918
C 2.345 -0.846 0.930
H -0.561 1.596 2.265
C 0.179 -0.985 0.344
H -0.830 0.112 -4.395
H -0.840 -3.543 0.354
H -0.395 2.298 -0.568
C -1.519 -0.682 -1.417
C -1.108 -2.972 -0.533
O -0.741 -0.802 -2.538
N -2.324 0.695 -2.996
H 4.134 2.022 2.604
H 1.625 -2.663 -0.028
H -1.088 3.211 0.589
C -2.483 0.225 -1.693
O 1.989 2.754 1.768

Structure: C[C@H](c1cnco1)c1ccn(B(O)O)c1CN

45
C15H21ClF3N3O2
F -3.468 2.178 0.590
Cl 0.698 -0.143 3.735
H 0.958 -0.587 -2.992
C -0.155 1.241 3.017
O -1.350 1.969 0.987
O -0.296 -0.123 0.973
H -0.043 1.600 -1.120
C -0.216 -2.865 0.330
H -2.849 -0.894 -2.737
N 4.129 -1.571 -0.104
C 0.760 2.465 2.831
H 3.172 -2.107 -1.932
H 0.371 -3.781 0.287
H 0.980 2.813 0.602
H 1.825 -1.075 1.872
H -2.263 -1.251 -0.343
H -1.553 1.134 -3.168
C 0.999 2.043 1.365
C -1.719 -0.529 -0.948
C 3.055 -1.822 -0.901
H -0.293 -2.552 1.370
F -2.854 0.590 1.913
H -1.062 -0.097 -4.319
H 1.892 1.430 1.265
H -1.398 -1.862 -2.628
H 0.431 -2.113 -1.561
F -2.765 2.633 2.566
C -1.801 -0.865 -2.436
C 0.455 -1.785 -0.522
C -2.581 1.828 1.511
C -0.274 -0.420 -0.457
N 2.361 -1.308 1.049
C -0.253 1.145 1.465
H 0.184 3.384 2.910
C 0.452 0.641 -1.283
N 3.702 -1.256 1.085
H 0.891 1.126 -3.326
C 0.394 0.324 -2.779
H 1.625 2.508 3.483
H -1.076 1.353 3.574
H 1.488 0.735 -0.962
C -1.044 0.171 -3.262
C 1.902 -1.653 -0.173
H -1.217 -3.090 -0.033
H -2.194 0.440 -0.794

Structure: C[C@H](c1cnn[nH]1)C1(O[C@]2(OC(F)(F)F)CC[C@@H]2Cl)CCCCC1